Interaction energies of Fc1cc[nH]n1 and CS (methanethiol), H···S, computed (gas phase, molecules kept rigid in the shapes that they have in contact, zero with the same shapes far apart, ±0.1 kcal/mol):

{"distance_angstrom": 2.05, "interaction_energy_kcal_per_mol": -3.0}
{"distance_angstrom": 2.25, "interaction_energy_kcal_per_mol": -6.1}
{"distance_angstrom": 2.45, "interaction_energy_kcal_per_mol": -6.8}
{"distance_angstrom": 2.65, "interaction_energy_kcal_per_mol": -6.4}
{"distance_angstrom": 2.85, "interaction_energy_kcal_per_mol": -5.6}
{"distance_angstrom": 3.15, "interaction_energy_kcal_per_mol": -4.3}
{"distance_angstrom": 3.45, "interaction_energy_kcal_per_mol": -3.2}
{"distance_angstrom": 3.95, "interaction_energy_kcal_per_mol": -2.0}
{"distance_angstrom": 4.45, "interaction_energy_kcal_per_mol": -1.3}
{"distance_angstrom": 5.45, "interaction_energy_kcal_per_mol": -0.6}
{"distance_angstrom": 6.45, "interaction_energy_kcal_per_mol": -0.3}
{"distance_angstrom": 8.45, "interaction_energy_kcal_per_mol": -0.1}